Computed tautomers (gas phase, 298.15 K, from a machine-learned potential, ±3 kJ/mol)

tautomer A: tautomer B; ΔH (A to B) (kJ/mol); ΔG (A to B) (kJ/mol)
CN(CO)C(=O)Cc1ccccc1: CN(CO)C(O)=Cc1ccccc1; 90.3; 93.9
C=CC(OC=C[N+](=O)[O-])c1ccccc1: C=CC(OC=C=[N+]([O-])O)c1ccccc1; 161.3; 156.8